## Computed bond dissociation enthalpies (isolated molecules, 298.15 K, some bonds left out, machine-learned potential, ±0.5 kcal/mol)

### O=C(OCCl)C(O)[N+](=O)[O-]

{"bond": "O-H", "radicals_formed": "[O]C(C(=O)OCCl)[N+](=O)[O-] + [H] (hydrogen atom)", "bond_dissociation_enthalpy_kcal_per_mol": 111.4}
{"bond": "C-H", "radicals_formed": "O=C(O[CH]Cl)C(O)[N+](=O)[O-] + [H] (hydrogen atom)", "bond_dissociation_enthalpy_kcal_per_mol": 99.5}
{"bond": "C-O", "radicals_formed": "O=[C]C(O)[N+](=O)[O-] + [O]CCl", "bond_dissociation_enthalpy_kcal_per_mol": 97.2}
{"bond": "C-O", "radicals_formed": "O=C([CH][N+](=O)[O-])OCCl + [OH] (hydroxyl radical)", "bond_dissociation_enthalpy_kcal_per_mol": 96.3}
{"bond": "C-H", "radicals_formed": "O=C(OCCl)[C](O)[N+](=O)[O-] + [H] (hydrogen atom)", "bond_dissociation_enthalpy_kcal_per_mol": 93.3}
{"bond": "C-O", "radicals_formed": "[O]C(=O)C(O)[N+](=O)[O-] + [CH2]Cl", "bond_dissociation_enthalpy_kcal_per_mol": 89.7}
{"bond": "C-Cl", "radicals_formed": "[CH2]OC(=O)C(O)[N+](=O)[O-] + [Cl] (chlorine atom)", "bond_dissociation_enthalpy_kcal_per_mol": 82.1}
{"bond": "C-C", "radicals_formed": "O=[C]OCCl + O=[N+]([O-])[CH]O", "bond_dissociation_enthalpy_kcal_per_mol": 75.7}
{"bond": "C-N", "radicals_formed": "O=C([CH]O)OCCl + O=[N+][O-]", "bond_dissociation_enthalpy_kcal_per_mol": 41.8}

### O=C(OCCl)C(O)c1ccccc1

{"bond": "C-H", "radicals_formed": "O=C(OCCl)C(O)c1[c]cccc1 + [H] (hydrogen atom)", "bond_dissociation_enthalpy_kcal_per_mol": 113.0}
{"bond": "C-H", "radicals_formed": "O=C(OCCl)C(O)c1cc[c]cc1 + [H] (hydrogen atom)", "bond_dissociation_enthalpy_kcal_per_mol": 113.0}
{"bond": "C-H", "radicals_formed": "O=C(OCCl)C(O)c1c[c]ccc1 + [H] (hydrogen atom)", "bond_dissociation_enthalpy_kcal_per_mol": 112.8}
{"bond": "O-H", "radicals_formed": "[O]C(C(=O)OCCl)c1ccccc1 + [H] (hydrogen atom)", "bond_dissociation_enthalpy_kcal_per_mol": 109.9}
{"bond": "C-H", "radicals_formed": "O=C(O[CH]Cl)C(O)c1ccccc1 + [H] (hydrogen atom)", "bond_dissociation_enthalpy_kcal_per_mol": 98.9}
{"bond": "C-O", "radicals_formed": "O=[C]C(O)c1ccccc1 + [O]CCl", "bond_dissociation_enthalpy_kcal_per_mol": 97.8}
{"bond": "C-C", "radicals_formed": "O=C([CH]O)OCCl + [c]1ccccc1 (phenyl radical)", "bond_dissociation_enthalpy_kcal_per_mol": 87.0}
{"bond": "C-Cl", "radicals_formed": "[CH2]OC(=O)C(O)c1ccccc1 + [Cl] (chlorine atom)", "bond_dissociation_enthalpy_kcal_per_mol": 82.5}
{"bond": "C-O", "radicals_formed": "O=C([CH]c1ccccc1)OCCl + [OH] (hydroxyl radical)", "bond_dissociation_enthalpy_kcal_per_mol": 78.7}
{"bond": "C-C", "radicals_formed": "O=[C]OCCl + O[CH]c1ccccc1", "bond_dissociation_enthalpy_kcal_per_mol": 78.4}
{"bond": "C-H", "radicals_formed": "O=C(OCCl)[C](O)c1ccccc1 + [H] (hydrogen atom)", "bond_dissociation_enthalpy_kcal_per_mol": 76.1}

### O=C(OCF)C(O)C1CC1

{"bond": "C-F", "radicals_formed": "[CH2]OC(=O)C(O)C1CC1 + [F] (fluorine atom)", "bond_dissociation_enthalpy_kcal_per_mol": 114.9}
{"bond": "O-H", "radicals_formed": "[O]C(C(=O)OCF)C1CC1 + [H] (hydrogen atom)", "bond_dissociation_enthalpy_kcal_per_mol": 110.3}
{"bond": "C-H", "radicals_formed": "O=C(OCF)C(O)C1[CH]C1 + [H] (hydrogen atom)", "bond_dissociation_enthalpy_kcal_per_mol": 109.4}
{"bond": "C-H", "radicals_formed": "O=C(OCF)C(O)[C]1CC1 + [H] (hydrogen atom)", "bond_dissociation_enthalpy_kcal_per_mol": 108.4}
{"bond": "C-H", "radicals_formed": "O=C(O[CH]F)C(O)C1CC1 + [H] (hydrogen atom)", "bond_dissociation_enthalpy_kcal_per_mol": 101.9}
{"bond": "C-O", "radicals_formed": "O=[C]C(O)C1CC1 + [O]CF", "bond_dissociation_enthalpy_kcal_per_mol": 96.0}
{"bond": "C-C", "radicals_formed": "O=[C]OCF + O[CH]C1CC1", "bond_dissociation_enthalpy_kcal_per_mol": 89.1}
{"bond": "C-O", "radicals_formed": "O=C([CH]C1CC1)OCF + [OH] (hydroxyl radical)", "bond_dissociation_enthalpy_kcal_per_mol": 85.8}
{"bond": "C-C", "radicals_formed": "O=C([CH]O)OCF + [CH]1CC1", "bond_dissociation_enthalpy_kcal_per_mol": 84.6}
{"bond": "C-H", "radicals_formed": "O=C(OCF)[C](O)C1CC1 + [H] (hydrogen atom)", "bond_dissociation_enthalpy_kcal_per_mol": 79.7}

### O=C(OCF)C(O)O

{"bond": "C-F", "radicals_formed": "[CH2]OC(=O)C(O)O + [F] (fluorine atom)", "bond_dissociation_enthalpy_kcal_per_mol": 114.7}
{"bond": "O-H", "radicals_formed": "[O]C(O)C(=O)OCF + [H] (hydrogen atom)", "bond_dissociation_enthalpy_kcal_per_mol": 107.4}
{"bond": "C-H", "radicals_formed": "O=C(O[CH]F)C(O)O + [H] (hydrogen atom)", "bond_dissociation_enthalpy_kcal_per_mol": 102.0}
{"bond": "C-O", "radicals_formed": "O=[C]C(O)O + [O]CF", "bond_dissociation_enthalpy_kcal_per_mol": 95.2}
{"bond": "C-C", "radicals_formed": "O=[C]OCF + O[CH]O", "bond_dissociation_enthalpy_kcal_per_mol": 89.9}
{"bond": "C-O", "radicals_formed": "O=C([CH]O)OCF + [OH] (hydroxyl radical)", "bond_dissociation_enthalpy_kcal_per_mol": 83.8}
{"bond": "C-H", "radicals_formed": "O=C(OCF)[C](O)O + [H] (hydrogen atom)", "bond_dissociation_enthalpy_kcal_per_mol": 82.9}